Distorted molecules, calculated positions (Å), relaxed positions (Å), forces (eV/Å, ±0.009) and work on the way back, half of force times distance (eV). Atoms in the order of the SMILES, hydrogens last

CC(=O)NCC(C)(C)C:

C1: at (-1.944, 1.163, -2.560); relaxed (-1.994, 1.295, -2.567); force (-3.954, 6.709, -0.593); work (0.544)
C2: at (-1.388, 0.261, -1.738); relaxed (-1.394, 0.164, -1.767); force (3.515, -12.982, 1.855); work (0.592)
O3: at (-1.113, -0.913, -2.359); relaxed (-1.093, -0.898, -2.283); force (-0.801, 4.905, 3.231); work (0.152)
N4: at (-1.129, 0.274, -0.241); relaxed (-1.225, 0.413, -0.441); force (-13.261, 26.068, -21.498); work (4.598)
C5: at (-0.766, -0.609, 0.279); relaxed (-0.717, -0.585, 0.477); force (10.320, -20.417, 19.673); work (1.955)
C6: at (0.742, -0.384, 0.803); relaxed (0.746, -0.383, 0.890); force (0.102, -1.709, 1.217); work (0.052)
C7: at (1.734, -0.426, -0.435); relaxed (1.652, -0.456, -0.335); force (-3.121, -6.188, 3.079); work (0.375)
C8: at (1.065, -1.511, 1.799); relaxed (1.101, -1.504, 1.863); force (1.310, -0.750, 2.924); work (0.115)
C9: at (0.826, 0.932, 1.623); relaxed (0.915, 0.966, 1.582); force (5.085, 2.821, -5.346); work (0.384)
H10: at (-2.051, 2.127, -1.998); relaxed (-2.116, 2.211, -1.992); force (0.081, -0.100, -0.486); work (-0.008)
H11: at (-2.984, 1.035, -2.957); relaxed (-2.964, 0.976, -2.942); force (1.101, -0.719, 0.431); work (0.035)
H12: at (-1.269, 1.352, -3.329); relaxed (-1.355, 1.490, -3.426); force (0.858, 0.318, -1.596); work (0.062)
H13: at (-1.441, 1.245, -0.146); relaxed (-1.514, 1.304, -0.085); force (0.890, -0.703, 2.241); work (0.015)
H14: at (-1.513, -0.869, 1.517); relaxed (-1.345, -0.586, 1.372); force (1.671, 0.562, -2.358); work (0.391)
H15: at (-0.951, -1.545, -0.097); relaxed (-0.828, -1.548, -0.019); force (0.124, -2.208, -1.558); work (-0.050)
H16: at (2.723, -0.380, -0.289); relaxed (2.694, -0.317, -0.042); force (3.644, 0.914, 1.388); work (0.147)
H17: at (1.672, -1.480, -0.917); relaxed (1.556, -1.420, -0.833); force (-0.450, 1.603, 0.675); work (0.103)
H18: at (1.421, 0.213, -1.085); relaxed (1.397, 0.318, -1.059); force (-1.675, 3.981, -4.163); work (0.175)
H19: at (2.203, -1.454, 2.083); relaxed (2.137, -1.411, 2.191); force (-2.042, 0.316, 0.028); work (0.076)
H20: at (1.044, -2.563, 1.497); relaxed (0.984, -2.480, 1.390); force (-0.536, 0.290, -0.909); work (0.077)
H21: at (0.377, -1.570, 2.820); relaxed (0.464, -1.475, 2.748); force (1.789, 0.750, -2.516); work (0.204)
H22: at (0.244, 1.027, 2.473); relaxed (0.257, 1.049, 2.450); force (-1.050, 0.160, 1.521); work (-0.023)
H23: at (0.771, 1.980, 0.817); relaxed (0.697, 1.790, 0.902); force (-0.639, -2.937, 2.313); work (0.401)
H24: at (2.029, 1.115, 1.781); relaxed (1.942, 1.089, 1.928); force (-2.958, -0.686, 0.448); work (0.171)

Sum of the work: 10.542 eV. Energy above the relaxed shape: 9.935 eV

C[S@@](=O)[C@H](C#N)CC1CC1:

C1: at (2.417, 0.949, 1.769); relaxed (2.426, 0.913, 1.763); force (2.811, -0.991, -0.705); work (0.033)
S2: at (0.945, 1.025, 0.810); relaxed (0.920, 1.026, 0.797); force (-0.908, -0.706, 0.705); work (0.006)
O3: at (1.274, 1.614, -0.475); relaxed (1.267, 1.706, -0.469); force (0.361, 0.965, -1.293); work (0.039)
C4: at (0.713, -0.809, 0.363); relaxed (0.747, -0.772, 0.400); force (1.795, 0.931, 3.560); work (0.114)
C5: at (2.011, -1.346, 0.077); relaxed (2.028, -1.351, 0.019); force (7.532, -3.148, -3.527); work (0.174)
N6: at (3.115, -1.780, -0.341); relaxed (3.059, -1.785, -0.276); force (-6.994, 2.788, 2.888); work (0.283)
C7: at (-0.237, -0.872, -0.718); relaxed (-0.288, -0.920, -0.722); force (-2.365, -1.888, -0.353); work (0.106)
C8: at (-1.643, -0.487, -0.300); relaxed (-1.660, -0.457, -0.317); force (-0.235, 3.079, -2.185); work (0.067)
C9: at (-2.591, -0.069, -1.439); relaxed (-2.643, -0.099, -1.394); force (-2.113, 0.488, 7.578); work (0.218)
C10: at (-2.000, 1.079, -0.509); relaxed (-2.062, 0.979, -0.526); force (-6.126, -7.835, 1.689); work (0.567)
H11: at (3.326, 0.450, 1.113); relaxed (3.235, 0.552, 1.133); force (-2.195, 1.578, 1.590); work (0.196)
H12: at (2.644, 1.973, 2.160); relaxed (2.634, 1.922, 2.112); force (-0.102, -0.896, -0.641); work (0.039)
H13: at (2.253, 0.290, 2.625); relaxed (2.261, 0.252, 2.613); force (-0.102, 0.021, 0.010); work (-0.001)
H14: at (0.393, -1.282, 1.314); relaxed (0.397, -1.245, 1.321); force (-0.259, 0.193, -0.506); work (0.001)
H15: at (0.111, -0.325, -1.563); relaxed (0.063, -0.345, -1.581); force (0.148, 0.443, -0.651); work (-0.002)
H16: at (-0.267, -1.944, -0.956); relaxed (-0.311, -1.970, -1.018); force (-0.027, 0.170, -0.555); work (0.016)
H17: at (-2.106, -0.942, 0.535); relaxed (-2.072, -0.948, 0.557); force (-0.074, -0.513, 0.714); work (0.008)
H18: at (-3.646, -0.433, -1.288); relaxed (-3.676, -0.372, -1.248); force (1.147, 0.919, -0.008); work (0.011)
H19: at (-2.299, -0.228, -2.336); relaxed (-2.296, -0.157, -2.416); force (2.267, -0.588, -5.880); work (0.218)
H20: at (-1.287, 1.564, -0.894); relaxed (-1.326, 1.637, -0.965); force (5.052, 4.226, -2.572); work (0.147)
H21: at (-2.773, 1.399, 0.163); relaxed (-2.703, 1.433, 0.215); force (0.389, 0.762, 0.142); work (0.030)

Sum of the work: 2.270 eV. Energy above the relaxed shape: 2.276 eV

CC(=O)C[C@@H]1C[C@@H]1/C=C/B(O)O:

C1: at (2.136, -1.220, 0.686); relaxed (2.141, -1.229, 0.692); force (0.606, -0.903, 0.773); work (0.008)
C2: at (1.040, -1.469, -0.268); relaxed (1.037, -1.469, -0.299); force (-0.789, 0.304, -4.469); work (0.070)
O3: at (1.171, -1.232, -1.521); relaxed (1.177, -1.218, -1.480); force (-0.146, -0.601, 3.811); work (0.073)
C4: at (-0.308, -2.001, 0.221); relaxed (-0.277, -1.995, 0.242); force (1.725, 0.584, 1.472); work (0.044)
C5: at (-0.827, -1.163, 1.379); relaxed (-0.810, -1.174, 1.400); force (1.163, -1.785, 1.396); work (0.034)
C6: at (-2.222, -0.696, 1.343); relaxed (-2.221, -0.672, 1.367); force (-0.772, 0.506, 2.892); work (0.040)
C7: at (-1.103, 0.277, 1.181); relaxed (-1.091, 0.310, 1.197); force (-0.030, 1.039, 0.412); work (0.020)
C8: at (-0.816, 0.876, -0.102); relaxed (-0.780, 0.875, -0.126); force (0.717, 0.571, -1.805); work (0.034)
C9: at (-0.127, 2.026, -0.326); relaxed (-0.115, 2.014, -0.357); force (-0.339, -0.646, -0.613); work (0.011)
B10: at (0.319, 2.448, -1.791); relaxed (0.302, 2.429, -1.803); force (-0.291, -0.353, 0.649); work (0.002)
O11: at (0.615, 1.506, -2.743); relaxed (0.604, 1.517, -2.772); force (-0.135, 2.147, -0.544); work (0.020)
O12: at (0.405, 3.791, -2.086); relaxed (0.381, 3.754, -2.117); force (0.311, -0.793, -1.273); work (0.031)
H13: at (1.885, -0.342, 1.269); relaxed (1.902, -0.323, 1.253); force (0.045, 0.333, 0.033); work (0.003)
H14: at (3.081, -1.087, 0.147); relaxed (3.083, -1.089, 0.172); force (-0.330, 0.036, 0.261); work (0.003)
H15: at (2.217, -2.053, 1.437); relaxed (2.212, -2.048, 1.407); force (-0.033, 0.642, -0.761); work (0.013)
H16: at (-0.121, -3.013, 0.578); relaxed (-0.118, -3.024, 0.575); force (-0.203, -0.197, -0.054); work (0.001)
H17: at (-0.998, -2.003, -0.569); relaxed (-0.983, -2.025, -0.586); force (-0.710, -0.141, -1.173); work (0.006)
H18: at (-0.422, -1.457, 2.395); relaxed (-0.416, -1.433, 2.374); force (-0.493, 0.441, -1.345); work (0.018)
H19: at (-2.777, -0.632, 2.326); relaxed (-2.779, -0.639, 2.291); force (0.595, -0.194, -1.437); work (0.025)
H20: at (-2.789, -0.912, 0.497); relaxed (-2.805, -0.904, 0.487); force (-0.919, -0.352, -1.200); work (0.012)
H21: at (-0.887, 0.914, 2.021); relaxed (-0.872, 0.951, 2.039); force (-0.017, 0.108, 0.215); work (0.004)
H22: at (-1.094, 0.276, -1.002); relaxed (-1.074, 0.265, -0.975); force (0.170, 0.454, 0.760); work (0.009)
H23: at (0.142, 2.660, 0.505); relaxed (0.144, 2.643, 0.491); force (0.015, 0.051, 0.287); work (-0.002)
H24: at (0.668, 0.610, -2.482); relaxed (0.684, 0.613, -2.452); force (0.073, -1.379, 0.683); work (0.009)
H25: at (0.661, 3.864, -3.033); relaxed (0.674, 3.875, -3.022); force (-0.209, 0.131, 1.030); work (0.005)

Sum of the work: 0.496 eV. Energy above the relaxed shape: 0.507 eV

CN(/C=C/C#N)CC(N)=O:

C1: at (1.219, -0.314, 1.159); relaxed (1.269, -0.587, 1.068); force (2.693, -15.541, -9.959); work (2.642)
N2: at (0.761, 0.256, 0.133); relaxed (0.731, 0.336, 0.091); force (-3.259, 4.936, -5.908); work (0.370)
C3: at (-0.315, 0.966, 0.341); relaxed (-0.345, 1.093, 0.422); force (-4.934, 4.591, 1.841); work (0.440)
C4: at (-0.955, 1.067, 1.565); relaxed (-0.971, 1.100, 1.625); force (-0.595, -0.105, 0.454); work (0.017)
C5: at (-2.089, 1.967, 1.960); relaxed (-2.055, 1.992, 1.853); force (6.687, -5.196, -2.730); work (0.195)
N6: at (-2.940, 2.661, 2.131); relaxed (-2.948, 2.705, 2.048); force (-4.793, 3.875, 1.268); work (0.052)
C7: at (1.046, 0.174, -1.286); relaxed (1.022, 0.095, -1.302); force (1.940, -2.917, 0.810); work (0.085)
C8: at (0.420, -1.040, -1.859); relaxed (0.286, -1.078, -1.950); force (-7.757, -3.766, -4.421); work (0.792)
N9: at (-0.832, -1.464, -1.311); relaxed (-0.829, -1.509, -1.307); force (4.964, 3.374, 1.967); work (-0.065)
O10: at (0.445, -1.595, -3.006); relaxed (0.699, -1.565, -2.981); force (3.550, 2.026, 1.914); work (0.505)
H11: at (2.053, -0.871, 0.730); relaxed (2.179, -1.028, 0.670); force (1.247, 0.322, 1.047); work (0.022)
H12: at (0.730, -1.691, 1.356); relaxed (0.566, -1.390, 1.307); force (0.094, 3.225, -0.013); work (0.478)
H13: at (1.345, -0.029, 1.963); relaxed (1.512, -0.049, 1.984); force (1.791, 5.933, 13.567); work (0.233)
H14: at (-0.696, 1.687, -0.417); relaxed (-0.705, 1.740, -0.367); force (0.523, -0.901, 0.239); work (-0.020)
H15: at (-0.627, 0.377, 2.347); relaxed (-0.667, 0.467, 2.443); force (-0.340, 0.426, -0.098); work (0.021)
H16: at (0.719, 1.046, -1.803); relaxed (0.774, 0.986, -1.880); force (0.062, 0.505, -0.321); work (-0.001)
H17: at (2.052, -0.152, -1.488); relaxed (2.086, -0.092, -1.433); force (1.206, 1.181, 0.244); work (0.063)
H18: at (-1.277, -2.137, -1.806); relaxed (-1.388, -2.204, -1.767); force (-1.681, -2.058, -1.420); work (0.135)
H19: at (-1.143, -0.946, -0.551); relaxed (-1.215, -1.012, -0.526); force (-1.399, 0.091, 1.518); work (0.066)

Sum of the work: 6.030 eV. Energy above the relaxed shape: 6.129 eV

CN(C)/C=C/C=C\C(C)(C)C:

C1: at (-2.460, -3.696, -0.289); relaxed (-2.521, -3.650, -0.304); force (-2.891, 3.039, -1.277); work (0.168)
N2: at (-1.705, -2.520, -0.822); relaxed (-1.736, -2.550, -0.825); force (-1.574, -5.282, -1.669); work (0.106)
C3: at (-0.486, -2.972, -1.398); relaxed (-0.447, -2.928, -1.355); force (2.927, 5.622, 3.305); work (0.252)
C4: at (-1.751, -1.420, -0.149); relaxed (-1.800, -1.371, -0.114); force (-1.124, 4.946, 3.155); work (0.204)
C5: at (-0.777, -0.451, -0.042); relaxed (-0.830, -0.440, 0.010); force (-4.013, 0.789, 2.135); work (0.166)
C6: at (-1.043, 0.793, 0.717); relaxed (-1.080, 0.805, 0.709); force (-0.950, 0.204, 0.235); work (0.018)
C7: at (-0.264, 1.895, 0.917); relaxed (-0.248, 1.843, 0.903); force (2.613, -3.909, -2.584); work (0.141)
C8: at (1.263, 2.071, 0.456); relaxed (1.186, 2.013, 0.434); force (-4.202, -1.612, -1.988); work (0.230)
C9: at (1.708, 3.386, 0.899); relaxed (1.681, 3.382, 0.901); force (-1.400, 0.732, 1.043); work (0.018)
C10: at (1.264, 1.966, -1.124); relaxed (1.274, 1.971, -1.095); force (0.995, 0.345, 1.551); work (0.028)
C11: at (2.077, 0.982, 0.988); relaxed (2.098, 0.942, 1.042); force (-0.200, -2.655, 3.698); work (0.151)
H12: at (-2.586, -4.428, -1.067); relaxed (-2.649, -4.403, -1.080); force (-0.005, -0.231, -0.241); work (-0.001)
H13: at (-3.504, -3.325, 0.053); relaxed (-3.503, -3.286, -0.011); force (1.656, -0.647, -0.659); work (0.009)
H14: at (-1.997, -4.087, 0.539); relaxed (-2.051, -4.123, 0.567); force (1.327, -1.095, 1.994); work (0.012)
H15: at (0.272, -3.090, -0.532); relaxed (0.287, -3.126, -0.563); force (-0.687, -0.060, -1.242); work (0.015)
H16: at (-0.081, -2.130, -2.018); relaxed (-0.062, -2.133, -1.991); force (-0.191, -0.774, 0.354); work (0.004)
H17: at (-0.497, -3.794, -1.938); relaxed (-0.562, -3.826, -1.958); force (-0.756, -3.881, -2.379); work (0.110)
H18: at (-2.758, -1.164, 0.411); relaxed (-2.766, -1.194, 0.348); force (1.989, -0.812, -1.252); work (0.044)
H19: at (0.136, -0.560, -0.424); relaxed (0.141, -0.618, -0.425); force (3.307, -0.642, -1.613); work (0.028)
H20: at (-2.073, 0.852, 1.197); relaxed (-2.077, 0.897, 1.129); force (1.272, -0.166, -0.675); work (0.017)
H21: at (-0.621, 2.608, 1.514); relaxed (-0.650, 2.679, 1.466); force (-1.424, 2.892, 2.212); work (0.070)
H22: at (2.685, 3.517, 0.597); relaxed (2.711, 3.547, 0.584); force (2.235, 0.701, -0.523); work (0.043)
H23: at (1.636, 3.439, 1.984); relaxed (1.643, 3.458, 1.989); force (0.173, 0.143, 0.112); work (0.002)
H24: at (1.067, 4.160, 0.491); relaxed (1.064, 4.179, 0.484); force (0.025, 0.262, -0.128); work (0.003)
H25: at (0.942, 0.979, -1.478); relaxed (0.934, 1.020, -1.498); force (0.001, 0.543, 0.028); work (0.011)
H26: at (0.664, 2.785, -1.474); relaxed (0.657, 2.756, -1.533); force (-0.464, 0.061, -0.557); work (0.017)
H27: at (2.302, 2.166, -1.418); relaxed (2.305, 2.127, -1.417); force (-0.144, -0.220, -0.307); work (0.004)
H28: at (1.793, -0.073, 0.702); relaxed (1.796, -0.062, 0.755); force (-0.114, 1.263, 0.241); work (0.013)
H29: at (2.113, 0.981, 2.177); relaxed (2.074, 0.996, 2.131); force (-0.301, 0.028, -2.265); work (0.058)
H30: at (3.081, 1.050, 0.723); relaxed (3.128, 1.097, 0.715); force (1.920, 0.419, -0.705); work (0.058)

Sum of the work: 1.999 eV. Energy above the relaxed shape: 1.976 eV